## Calculated bond dissociation enthalpies (gas phase, 298.15 K, from a machine-learned potential, ±0.02 eV)

### CC(=O)CCC(N)O

{"bond": "C-C", "radicals_formed": "acetyl radical (C[C]=O) + [CH2]CC(N)O", "bond_dissociation_enthalpy_ev": 3.680}
{"bond": "C-C", "radicals_formed": "methyl radical ([CH3]) + NC(O)CC[C]=O", "bond_dissociation_enthalpy_ev": 3.689}
{"bond": "C-C", "radicals_formed": "[CH2]C(C)=O + [CH2]C(N)O", "bond_dissociation_enthalpy_ev": 3.726}
{"bond": "C-N", "radicals_formed": "CC(=O)CC[CH]O + amino radical ([NH2])", "bond_dissociation_enthalpy_ev": 3.731}
{"bond": "C-C", "radicals_formed": "[CH2]CC(C)=O + N[CH]O", "bond_dissociation_enthalpy_ev": 3.804}
{"bond": "C-H", "radicals_formed": "CC(=O)[CH]CC(N)O + hydrogen atom ([H])", "bond_dissociation_enthalpy_ev": 4.001}
{"bond": "C-H", "radicals_formed": "CC(=O)CC[C](N)O + hydrogen atom ([H])", "bond_dissociation_enthalpy_ev": 4.036}
{"bond": "C-O", "radicals_formed": "CC(=O)CC[CH]N + hydroxyl radical ([OH])", "bond_dissociation_enthalpy_ev": 4.073}
{"bond": "C-H", "radicals_formed": "[CH2]C(=O)CCC(N)O + hydrogen atom ([H])", "bond_dissociation_enthalpy_ev": 4.216}
{"bond": "C-H", "radicals_formed": "CC(=O)C[CH]C(N)O + hydrogen atom ([H])", "bond_dissociation_enthalpy_ev": 4.303}
{"bond": "N-H", "radicals_formed": "CC(=O)CCC([NH])O + hydrogen atom ([H])", "bond_dissociation_enthalpy_ev": 4.375}
{"bond": "O-H", "radicals_formed": "CC(=O)CCC(N)[O] + hydrogen atom ([H])", "bond_dissociation_enthalpy_ev": 4.589}

### CC(=O)Nc1ccc2ccc(C(=O)O)cc2n1

{"bond": "C-N", "radicals_formed": "acetyl radical (C[C]=O) + [NH]c1ccc2ccc(C(=O)O)cc2n1", "bond_dissociation_enthalpy_ev": 3.802}
{"bond": "C-C", "radicals_formed": "methyl radical ([CH3]) + O=[C]Nc1ccc2ccc(C(=O)O)cc2n1", "bond_dissociation_enthalpy_ev": 3.851}
{"bond": "C-H", "radicals_formed": "[CH2]C(=O)Nc1ccc2ccc(C(=O)O)cc2n1 + hydrogen atom ([H])", "bond_dissociation_enthalpy_ev": 4.247}
{"bond": "N-H", "radicals_formed": "CC(=O)[N]c1ccc2ccc(C(=O)O)cc2n1 + hydrogen atom ([H])", "bond_dissociation_enthalpy_ev": 4.558}
{"bond": "C-C", "radicals_formed": "CC(=O)Nc1ccc2cc[c]cc2n1 + O=[C]O", "bond_dissociation_enthalpy_ev": 4.623}
{"bond": "C-O", "radicals_formed": "CC(=O)Nc1ccc2ccc([C]=O)cc2n1 + hydroxyl radical ([OH])", "bond_dissociation_enthalpy_ev": 4.747}
{"bond": "O-H", "radicals_formed": "CC(=O)Nc1ccc2ccc(C([O])=O)cc2n1 + hydrogen atom ([H])", "bond_dissociation_enthalpy_ev": 4.751}
{"bond": "C-N", "radicals_formed": "CC([NH])=O + O=C(O)c1ccc2cc[c]nc2c1", "bond_dissociation_enthalpy_ev": 4.792}
{"bond": "C-H", "radicals_formed": "CC(=O)Nc1c[c]c2ccc(C(=O)O)cc2n1 + hydrogen atom ([H])", "bond_dissociation_enthalpy_ev": 4.900}
{"bond": "C-H", "radicals_formed": "CC(=O)Nc1ccc2[c]cc(C(=O)O)cc2n1 + hydrogen atom ([H])", "bond_dissociation_enthalpy_ev": 4.912}
{"bond": "C-H", "radicals_formed": "CC(=O)Nc1[c]cc2ccc(C(=O)O)cc2n1 + hydrogen atom ([H])", "bond_dissociation_enthalpy_ev": 4.941}
{"bond": "C-H", "radicals_formed": "CC(=O)Nc1ccc2c[c]c(C(=O)O)cc2n1 + hydrogen atom ([H])", "bond_dissociation_enthalpy_ev": 4.973}
{"bond": "C-H", "radicals_formed": "CC(=O)Nc1ccc2ccc(C(=O)O)[c]c2n1 + hydrogen atom ([H])", "bond_dissociation_enthalpy_ev": 5.026}

### COc1cc(CO)n[nH]1

{"bond": "C-O", "radicals_formed": "methyl radical ([CH3]) + [O]c1cc(CO)n[nH]1", "bond_dissociation_enthalpy_ev": 2.426}
{"bond": "C-H", "radicals_formed": "COc1cc([CH]O)n[nH]1 + hydrogen atom ([H])", "bond_dissociation_enthalpy_ev": 3.607}
{"bond": "C-O", "radicals_formed": "[CH2]c1cc(OC)[nH]n1 + hydroxyl radical ([OH])", "bond_dissociation_enthalpy_ev": 3.630}
{"bond": "N-H", "radicals_formed": "COC1=CC(CO)=N[N]1 + hydrogen atom ([H])", "bond_dissociation_enthalpy_ev": 4.123}
{"bond": "C-H", "radicals_formed": "[CH2]Oc1cc(CO)n[nH]1 + hydrogen atom ([H])", "bond_dissociation_enthalpy_ev": 4.302}
{"bond": "C-C", "radicals_formed": "COc1c[c]n[nH]1 + [CH2]O", "bond_dissociation_enthalpy_ev": 4.555}
{"bond": "O-H", "radicals_formed": "COc1cc(C[O])n[nH]1 + hydrogen atom ([H])", "bond_dissociation_enthalpy_ev": 4.595}
{"bond": "C-O", "radicals_formed": "methoxy radical (C[O]) + OCc1c[c][nH]n1", "bond_dissociation_enthalpy_ev": 4.669}
{"bond": "C-H", "radicals_formed": "COc1[c]c(CO)n[nH]1 + hydrogen atom ([H])", "bond_dissociation_enthalpy_ev": 5.250}